Electron affinities of radicals (computed, isolated molecules, 298.15 K, ±0.02 eV)

radical: anion | electron affinity (eV)
- [CH2]C(=O)NCC(O)CSC: [CH2-]C(=O)NCC(O)CSC | 1.934
- [CH2]C(=O)OCC(O)CSC: [CH2-]C(=O)OCC(O)CSC | 2.418
- CSCC([O])COC(C)=O: CSCC([O-])COC(C)=O | 2.422
- CSCC([O])CSC: CSCC([O-])CSC | 2.544
- CSCC(O)C[S]: CSCC(O)C[S-] | 2.596
- CSCC([O])CNC(C)=O: CSCC([O-])CNC(C)=O | 2.692
- CSCC(O)C[N]C(C)=O: CSCC(O)C[N-]C(C)=O | 3.134
- CSCC(O)CP([O])(=O)O: CSCC(O)CP(=O)([O-])O | 4.618
- CSCC(O)COP([O])(=O)O: CSCC(O)COP(=O)([O-])O | 4.714